## Electron affinities of radicals, calculated (isolated molecules, 298.15 K, from a machine-learned potential, ±0.5 kcal/mol)

radical	anion	electron affinity (kcal/mol)
[C]#CCCC	[C-]#CCCC	65.8
[CH2]S(=O)(=O)c1cccc(C(=O)OCCO)c1	[CH2-]S(=O)(=O)c1cccc(C(=O)OCCO)c1	59.8
CS(=O)(=O)c1cccc(C(=O)OCC[O])c1	CS(=O)(=O)c1cccc(C(=O)OCC[O-])c1	64.6
CC#CCC([O])CO	CC#CCC([O-])CO	60.7
CC#CCC(O)C[O]	CC#CCC(O)C[O-]	57.8
CC(C)(C)C1[CH]C(=O)N([N+](=O)[O-])C1	CC(C)(C)C1[CH-]C(=O)N([N+](=O)[O-])C1	58.0